Geometry (calculated, isolated molecules, Å, at the energy minimum):

24
C6H12O5S
C 0.755 2.004 -1.702
O 1.884 3.477 0.109
O -0.392 -3.010 -0.435
C -2.240 -0.673 0.032
H -1.712 0.271 -0.108
H 2.159 1.415 1.699
O -0.363 2.507 0.590
H -1.398 -0.973 1.999
H -2.297 -1.197 -0.921
C 1.782 1.006 0.766
O 1.212 -0.939 -0.953
H -2.168 -2.403 1.322
C -0.209 -2.087 0.610
H 0.347 2.905 -2.156
S 0.939 2.405 0.005
C -1.553 -1.537 1.079
H 0.289 -2.576 1.454
O 0.917 -0.062 1.099
H 0.072 1.169 -1.813
H 1.729 1.772 -2.121
H 2.593 0.689 0.115
H -3.253 -0.429 0.343
C 0.713 -0.985 0.144
H 0.192 -2.748 -1.155
SMILES: CC[C@@H](O)C(=O)OCS(C)(=O)=O

19
C6H9NO3
C -1.809 -0.534 -1.563
H -2.058 -2.409 -1.368
H 2.231 0.819 -0.648
O 0.340 0.192 -0.913
C -2.505 0.326 -0.580
H 2.462 -0.058 1.675
O -2.519 -1.699 -1.836
H -1.676 0.045 -2.477
C 0.900 1.435 1.701
H 1.528 2.260 1.364
N -3.023 0.999 0.203
H 0.846 -0.726 1.589
O -0.151 -2.000 -0.667
C -0.431 -0.876 -0.993
H -0.102 1.590 1.307
H 2.032 -0.949 -0.568
H 0.842 1.479 2.786
C 1.622 0.008 -0.257
C 1.471 0.099 1.244
SMILES: CCCOC(=O)[C@@H](O)C#N

25
C8H14O3
C 1.586 0.534 0.742
H -2.826 0.809 -1.003
C -1.865 -1.055 -1.533
H 0.703 2.484 0.707
H 3.699 0.164 1.287
H -1.928 -1.430 -0.512
H -2.760 -1.404 -2.053
C 0.476 1.495 1.115
H 0.982 -0.953 2.262
C -0.615 -1.581 -2.224
O 0.309 1.590 2.506
H 1.825 0.536 -0.312
C -0.821 1.012 0.498
H 1.977 -1.647 0.896
H 0.283 -1.267 -1.694
C 2.712 0.301 1.700
H -0.620 -2.668 -2.262
H -1.874 0.876 -2.505
H -0.576 1.252 2.691
O -0.775 1.012 -0.830
H 2.661 0.817 2.646
H -0.549 -1.208 -3.247
C -1.927 0.457 -1.503
C 1.688 -0.777 1.465
O -1.765 0.652 1.162
SMILES: CCCOC(=O)[C@@H](O)C1CC1